Distorted molecules: calculated positions (bohr), relaxed positions (bohr), forces (hartree/bohr, ±0.00018) and work on the way back, half of force times distance (hartree); atoms in the order of the SMILES, hydrogens last

NCC(=O)C(=O)B(O)O

atom x y z x0 y0 z0 Fx Fy Fz work
N1 1.978 0.578 -4.292 1.978 0.578 -4.292 0.0755 -0.0097 0.0418 0.0000
C2 2.113 2.184 -2.059 2.113 2.184 -2.059 0.0020 0.0002 0.0000 0.0000
C3 0.015 1.613 -0.216 0.015 1.613 -0.216 -0.0011 0.0006 0.0001 0.0000
O4 -1.755 3.030 0.177 -1.755 3.030 0.177 0.0008 -0.0006 -0.0002 0.0000
C5 0.075 -0.939 1.163 0.075 -0.939 1.163 -0.0008 0.0003 0.0004 0.0000
O6 1.871 -2.343 0.811 1.871 -2.343 0.811 0.0009 -0.0006 -0.0002 0.0000
B7 -2.167 -1.761 3.088 -2.167 -1.761 3.088 -0.0006 0.0007 0.0000 0.0000
O8 -1.919 -4.023 4.233 -1.919 -4.023 4.233 0.0006 -0.0004 -0.0002 0.0000
O9 -4.189 -0.290 3.534 -4.189 -0.290 3.534 0.0004 -0.0007 0.0002 0.0000
H10 0.420 0.728 -5.091 0.284 0.740 -5.160 -0.0789 0.0089 -0.0424 0.0069
H11 2.246 -1.254 -3.825 2.246 -1.254 -3.825 0.0019 0.0006 0.0003 0.0000
H12 3.933 1.881 -1.148 3.933 1.881 -1.148 -0.0003 0.0004 0.0001 0.0000
H13 1.958 4.159 -2.608 1.958 4.159 -2.608 0.0000 -0.0003 0.0001 0.0000
H14 -0.380 -4.842 3.718 -0.380 -4.842 3.718 -0.0005 0.0002 0.0002 0.0000
H15 -4.064 1.265 2.590 -4.064 1.265 2.590 0.0001 0.0003 -0.0002 0.0000

Sum of the work: 0.0069 hartree. Energy above the relaxed shape: 0.0063 hartree

C=C/C=C/C(=C)c1ccc(F)cc1

atom x y z x0 y0 z0 Fx Fy Fz work
C1 3.766 6.585 0.943 3.745 6.658 0.871 0.0070 0.0074 0.0141 -0.0003
C2 1.531 5.881 -0.179 1.612 5.982 -0.312 0.0734 0.0538 0.0119 0.0049
C3 0.706 3.478 -0.392 0.649 3.419 -0.343 -0.0193 -0.0876 0.0116 0.0034
C4 -1.445 2.804 -1.607 -1.493 2.751 -1.545 0.0266 -0.0616 0.0442 0.0024
C5 -2.589 0.260 -1.495 -2.517 0.196 -1.629 0.0418 -0.0206 -0.0137 0.0031
C6 -4.669 -0.356 -2.818 -4.670 -0.307 -2.873 -0.0022 0.1032 -0.0122 0.0029
C7 -1.019 -1.903 -0.261 -1.121 -1.849 -0.297 -0.0218 0.0389 -0.0293 0.0027
C8 0.880 -3.270 -1.440 0.740 -3.237 -1.547 -0.0253 0.0478 -0.0638 0.0060
C9 2.111 -5.124 -0.186 2.057 -5.145 -0.311 0.0316 -0.0400 -0.0320 0.0016
C10 1.434 -5.745 2.215 1.489 -5.631 2.193 0.0009 0.0325 -0.0153 0.0020
F11 2.821 -7.495 3.303 2.758 -7.471 3.400 -0.0016 -0.0157 0.0230 0.0010
C12 -0.379 -4.240 3.384 -0.333 -4.292 3.498 0.0547 -0.1031 0.1014 0.0097
C13 -1.545 -2.448 2.184 -1.631 -2.389 2.233 -0.0734 0.0682 0.0145 0.0055
H14 4.456 8.609 1.117 4.409 8.588 0.851 -0.0145 -0.0288 -0.0084 0.0018
H15 5.040 5.193 1.945 4.867 5.280 1.884 -0.0213 0.0141 -0.0131 0.0029
H16 0.576 7.149 -1.334 0.519 7.396 -1.315 -0.0185 0.0328 -0.0106 0.0045
H17 1.784 1.992 0.619 1.734 1.997 0.655 -0.0087 0.0084 -0.0066 0.0001
H18 -2.471 4.092 -2.536 -2.567 4.189 -2.539 -0.0380 0.0518 -0.0347 0.0044
H19 -5.767 1.359 -3.823 -5.692 1.177 -3.838 0.0231 -0.0485 0.0222 0.0051
H20 -5.313 -2.156 -2.802 -5.436 -2.200 -2.940 -0.0252 -0.0508 -0.0045 0.0030
H21 1.142 -2.706 -3.538 1.154 -2.821 -3.504 0.0061 -0.0177 0.0386 0.0017
H22 3.510 -6.303 -1.215 3.496 -6.242 -1.257 -0.0085 0.0111 0.0121 0.0001
H23 -0.606 -4.753 5.470 -0.715 -4.738 5.452 -0.0065 0.0138 -0.0308 0.0007
H24 -3.048 -1.389 3.273 -3.061 -1.310 3.216 0.0195 -0.0093 -0.0184 0.0000

Sum of the work: 0.0691 hartree. Energy above the relaxed shape: 0.0685 hartree

C/C(=C\c1ccco1)[Si](C)(C)C

atom x y z x0 y0 z0 Fx Fy Fz work
C1 1.080 0.033 -3.351 1.080 0.033 -3.351 0.0005 -0.0004 -0.0003 0.0000
C2 0.234 -0.251 -0.637 0.234 -0.251 -0.637 -0.0016 0.0007 0.0028 0.0000
C3 -0.390 1.735 0.838 -0.390 1.735 0.838 0.0004 0.0003 -0.0007 0.0000
C4 -0.397 4.398 0.232 -0.397 4.398 0.232 -0.0001 -0.0003 0.0005 0.0000
C5 -1.068 6.430 1.679 -1.068 6.430 1.679 0.0003 -0.0003 -0.0003 0.0000
C6 -0.715 8.620 0.149 -0.715 8.620 0.149 -0.0001 0.0010 0.0002 0.0000
C7 0.144 7.769 -2.110 0.144 7.769 -2.110 -0.0002 -0.0005 0.0006 0.0000
O8 0.351 5.211 -2.102 0.351 5.211 -2.102 -0.0001 0.0001 0.0001 0.0000
Si9 0.050 -3.525 0.672 0.050 -3.525 0.672 0.0173 -0.0053 -0.0210 0.0000
C10 -2.243 -5.392 -1.263 -2.243 -5.392 -1.263 -0.0017 -0.0002 0.0028 0.0000
C11 3.242 -5.027 0.437 3.242 -5.027 0.437 0.0018 0.0003 -0.0085 0.0000
C12 -0.624 -3.644 4.000 -1.000 -3.477 4.042 -0.1059 0.0481 0.0027 0.0240
H13 -0.350 0.982 -4.488 -0.350 0.982 -4.488 -0.0002 0.0000 0.0001 0.0000
H14 1.459 -1.799 -4.212 1.459 -1.799 -4.212 0.0000 -0.0001 0.0001 0.0000
H15 2.799 1.161 -3.487 2.799 1.161 -3.487 -0.0004 -0.0003 0.0003 0.0000
H16 -0.988 1.387 2.766 -0.988 1.387 2.766 -0.0004 -0.0002 0.0004 0.0000
H17 -1.731 6.348 3.599 -1.731 6.348 3.599 0.0000 -0.0001 0.0000 0.0000
H18 -1.051 10.560 0.657 -1.051 10.560 0.657 0.0001 -0.0006 -0.0002 0.0000
H19 0.671 8.693 -3.837 0.671 8.693 -3.837 0.0002 0.0003 -0.0005 0.0000
H20 -1.716 -5.395 -3.256 -1.716 -5.395 -3.256 0.0006 0.0005 0.0004 0.0000
H21 -2.314 -7.356 -0.633 -2.314 -7.356 -0.633 0.0001 0.0004 -0.0001 0.0000
H22 -4.143 -4.608 -1.115 -4.143 -4.608 -1.115 -0.0003 -0.0002 -0.0003 0.0000
H23 4.620 -4.024 1.597 4.620 -4.024 1.597 -0.0005 0.0004 0.0002 0.0000
H24 3.931 -5.024 -1.506 3.931 -5.024 -1.506 0.0021 -0.0010 -0.0001 0.0000
H25 3.177 -6.987 1.075 3.177 -6.987 1.075 -0.0005 0.0001 0.0002 0.0000
H26 -1.089 -5.401 4.777 -1.089 -5.401 4.777 0.0055 -0.0302 0.0125 0.0000
H27 -2.873 -2.643 4.244 -2.873 -2.643 4.244 0.0573 -0.0247 -0.0111 0.0000
H28 0.308 -2.416 5.231 0.308 -2.416 5.231 0.0259 0.0119 0.0193 0.0000

Sum of the work: 0.0240 hartree. Energy above the relaxed shape: 0.0293 hartree